## Calculated heats of reaction (gas phase, 298.15 K, ±3 kJ/mol)

reaction: reaction enthalpy (kJ/mol); ΔG (kJ/mol)
CC(C)C1(Cl)CCSCN1 + hydrogen chloride (Cl) → CC(C)C1CCSCN1 + chlorine (ClCl): 133; 128
CC(C)C1CC(Cl)SCN1 + hydrogen chloride (Cl) → CC(C)C1CCSCN1 + chlorine (ClCl): 120; 118
CC(C)C1CCS(=O)CN1 + water (O) → CC(C)C1CCSCN1 + hydrogen peroxide (OO): 213; 208
ethane (CC) + CCC1CCSCN1 → CC(C)C1CCSCN1 + methane (C): -15; -10
CC1CCc2cnc3c(c2C1)CC3 + propane (CCC) → CC(C)C1CCc2cnc3c(c2C1)CC3 + methane (C): -12; -3
CC(C)C1CCc2c([N+](=O)[O-])nc3c(c2C1)CC3 + water (O) → CC(C)C1CCc2cnc3c(c2C1)CC3 + nitric acid (O[N+](=O)[O-]): 120; 115
CC(C)C1Cc2c(cnc3c2CC3)CC1Cl + hydrogen chloride (Cl) → CC(C)C1CCc2cnc3c(c2C1)CC3 + chlorine (ClCl): 134; 130
CC(C)C1CCc2c(Cl)nc3c(c2C1)CC3 + hydrogen chloride (Cl) → CC(C)C1CCc2cnc3c(c2C1)CC3 + chlorine (ClCl): 131; 128
ethane (CC) + CCC1CCc2cnc3c(c2C1)CC3 → CC(C)C1CCc2cnc3c(c2C1)CC3 + methane (C): -13; -8
CC(C)C1CCc2cnc3c(c2C1Cl)CC3 + hydrogen chloride (Cl) → CC(C)C1CCc2cnc3c(c2C1)CC3 + chlorine (ClCl): 127; 123
CC1CNC1 + propane (CCC) → CC(C)C1CNC1 + methane (C): -21; -13
CC(C)C1(Cl)CNC1 + hydrogen chloride (Cl) → CC(C)C1CNC1 + chlorine (ClCl): 135; 131
ethane (CC) + CCC1CNC1 → CC(C)C1CNC1 + methane (C): -20; -16
CC(C)C1CNC1Cl + hydrogen chloride (Cl) → CC(C)C1CNC1 + chlorine (ClCl): 149; 146
ethane (CC) + CCC1CNC1CN → CC(C)C1CNC1CN + methane (C): -20; -16
CC(C)C1(Cl)CNC1CN + hydrogen chloride (Cl) → CC(C)C1CNC1CN + chlorine (ClCl): 124; 120
CC(C)(Cl)C1CNC1CN + hydrogen chloride (Cl) → CC(C)C1CNC1CN + chlorine (ClCl): 138; 135
CC(C)C1C(Cl)NCC1C(C)(C)C + hydrogen chloride (Cl) → CC(C)C1CNCC1C(C)(C)C + chlorine (ClCl): 159; 157
ethane (CC) + CCC1CNCC1C(C)(C)C → CC(C)C1CNCC1C(C)(C)C + methane (C): -13; -8
CC(C)C1CNCC1C(C)(C)CCl + hydrogen chloride (Cl) → CC(C)C1CNCC1C(C)(C)C + chlorine (ClCl): 121; 119
CC(C)C1CNCOC1Cl + hydrogen chloride (Cl) → CC(C)C1CNCOC1 + chlorine (ClCl): 144; 140
CC(C)C1(Cl)CNCOC1 + hydrogen chloride (Cl) → CC(C)C1CNCOC1 + chlorine (ClCl): 132; 127
CC1CNCOC1 + propane (CCC) → CC(C)C1CNCOC1 + methane (C): -11; -4